Calculated conformers of CC(C)CC(=O)[C@H](O)Br (gas phase, atoms numbered as in the SMILES, hydrogens last, from a machine-learned potential, ±0.4 kJ/mol)

conformer: shape | energy above the lowest (kJ/mol)
- 1: C1-C2-C4-C5 -171°; C2-C4-C5-O6 26°; C4-C5-C7-O8 -162°; C5-C7-O8-H20 -23°; hydrogen bond O8-H···O6 2.04 Å | 0.00
- 2: C1-C2-C4-C5 171°; C2-C4-C5-O6 -20°; C4-C5-C7-O8 -168°; C5-C7-O8-H20 -22°; hydrogen bond O8-H···O6 2.03 Å | 2.89
- 3: C1-C2-C4-C5 64°; C2-C4-C5-O6 -96°; C4-C5-C7-O8 -162°; C5-C7-O8-H20 -23°; hydrogen bond O8-H···O6 2.04 Å | 3.88
- 4: C1-C2-C4-C5 -58°; C2-C4-C5-O6 -78°; C4-C5-C7-O8 -164°; C5-C7-O8-H20 -22°; hydrogen bond O8-H···O6 2.03 Å | 5.51
- 5: C1-C2-C4-C5 -70°; C2-C4-C5-O6 27°; C4-C5-C7-O8 -162°; C5-C7-O8-H20 -23°; hydrogen bond O8-H···O6 2.04 Å | 6.56